## Reaction energies, calculated (isolated molecules, 298.15 K, ±0.03 eV)

reaction: reaction enthalpy (eV) | Gibbs energy of reaction (eV) | log10 K
- COC(=O)c1ccc(NC(C)=O)cn1 + ClCl → COC(=O)c1ccc(NC(=O)CCl)cn1 + Cl: -1.150 | -1.095 | 18.5
- COC(=O)c1ccc(NC(C)=O)cn1 + O → CC(=O)Nc1ccc(C(=O)O)nc1 + CO: 0.084 | 0.045 | -0.8
- COC(=O)c1ccc(NC(C)=O)cn1 + O → CC(=O)O + COC(=O)c1ccc(N)cn1: 0.033 | -0.026 | 0.4